Isomers (computed, isolated molecules, 298.15 K)

**C10H11ClO (±2 kJ/mol)**

isomer: ΔH relative to the lowest isomer listed (kJ/mol)
COc1cccc(/C=C/CCl)c1: 94.9
OCC/C=C/c1cccc(Cl)c1: 65.0
CCCC(=O)c1cccc(Cl)c1: 0.0
OCc1cccc(/C=C/CCl)c1: 70.3

**C6H7BrO3 (±0.8 kJ/mol)**

O=C1OC[C@H](Br)[C@@H]1[C@@H]1CO1: 3.6
O=C1OC[C@H](Br)[C@H]1[C@@H]1CO1: 0.0
O=C1OC[C@H](Br)[C@H]1[C@H]1CO1: 3.4
O=C1OC[C@H](Br)[C@@H]1[C@H]1CO1: 3.3